## Computed conformers (gas phase, atoms numbered as in the SMILES, hydrogens last, from a machine-learned potential, ±0.004 eV)

### CC(=O)CCCCS

conformer,shape,ΔE (eV)
1,C1-C2-C4-C5 172°; C2-C4-C5-C6 -71°; C4-C5-C6-C7 178°; C5-C6-C7-S8 178°; C6-C7-S8-H20 63°,0.000
2,C1-C2-C4-C5 159°; C2-C4-C5-C6 -85°; C4-C5-C6-C7 67°; C5-C6-C7-S8 68°; C6-C7-S8-H20 -76°,0.003
3,C1-C2-C4-C5 175°; C2-C4-C5-C6 -72°; C4-C5-C6-C7 178°; C5-C6-C7-S8 65°; C6-C7-S8-H20 66°,0.006
4,C1-C2-C4-C5 178°; C2-C4-C5-C6 179°; C4-C5-C6-C7 -178°; C5-C6-C7-S8 -68°; C6-C7-S8-H20 71°,0.017
5,C1-C2-C4-C5 175°; C2-C4-C5-C6 -70°; C4-C5-C6-C7 -178°; C5-C6-C7-S8 -61°; C6-C7-S8-H20 -56°,0.022

### C[C@@H]1[C@H](Br)Cc2c(c[nH]c2NO)[C@@H]1CN

conformer,shape,ΔE (eV)
1,N9-C10-N11-O12 100°; C10-N11-O12-H26 -125°; C7-C13-C14-N15 69°; C13-C14-N15-H30 64°,0.000
2,N9-C10-N11-O12 -95°; C10-N11-O12-H26 128°; C7-C13-C14-N15 -180°; C13-C14-N15-H30 177°,0.013
3,N9-C10-N11-O12 87°; C10-N11-O12-H26 45°; C7-C13-C14-N15 69°; C13-C14-N15-H30 65°,0.079
4,N9-C10-N11-O12 87°; C10-N11-O12-H26 46°; C7-C13-C14-N15 -180°; C13-C14-N15-H30 176°,0.086
5,N9-C10-N11-O12 -97°; C10-N11-O12-H26 127°; C7-C13-C14-N15 82°; C13-C14-N15-H30 -179°,0.097